Enthalpies of homolysis (calculated, gas phase, 298.15 K, machine-learned potential, ±2 kJ/mol)

CON1CC(C)CC1=O

{"bond": "C-O", "radicals_formed": "[CH3] + CC1CC(=O)N([O])C1", "enthalpy_of_homolysis_kj_per_mol": 239}
{"bond": "N-O", "radicals_formed": "C[O] + CC1C[N]C(=O)C1", "enthalpy_of_homolysis_kj_per_mol": 251}
{"bond": "C-C", "radicals_formed": "CON1C[CH]CC1=O + [CH3]", "enthalpy_of_homolysis_kj_per_mol": 372}
{"bond": "C-H", "radicals_formed": "CON1[CH]C(C)CC1=O + [H]", "enthalpy_of_homolysis_kj_per_mol": 395}
{"bond": "C-H", "radicals_formed": "CON1CC(C)[CH]C1=O + [H]", "enthalpy_of_homolysis_kj_per_mol": 398}
{"bond": "C-H", "radicals_formed": "CON1C[C](C)CC1=O + [H]", "enthalpy_of_homolysis_kj_per_mol": 406}
{"bond": "C-H", "radicals_formed": "[CH2]ON1CC(C)CC1=O + [H]", "enthalpy_of_homolysis_kj_per_mol": 413}
{"bond": "C-H", "radicals_formed": "[CH2]C1CC(=O)N(OC)C1 + [H]", "enthalpy_of_homolysis_kj_per_mol": 426}

C#CCC#CCC

{"bond": "C-C", "radicals_formed": "C#CCC#C[CH2] + [CH3]", "enthalpy_of_homolysis_kj_per_mol": 330}
{"bond": "C-H", "radicals_formed": "C#C[CH]C#CCC + [H]", "enthalpy_of_homolysis_kj_per_mol": 335}
{"bond": "C-H", "radicals_formed": "C#CCC#C[CH]C + [H]", "enthalpy_of_homolysis_kj_per_mol": 371}
{"bond": "C-H", "radicals_formed": "C#CCC#CC[CH2] + [H]", "enthalpy_of_homolysis_kj_per_mol": 428}
{"bond": "C-C", "radicals_formed": "C#C[CH2] + [C]#CCC", "enthalpy_of_homolysis_kj_per_mol": 461}
{"bond": "C-C", "radicals_formed": "[C]#C + [CH2]C#CCC", "enthalpy_of_homolysis_kj_per_mol": 463}
{"bond": "C-C", "radicals_formed": "[C]#CCC#C + [CH2]C", "enthalpy_of_homolysis_kj_per_mol": 521}
{"bond": "C-H", "radicals_formed": "[C]#CCC#CCC + [H]", "enthalpy_of_homolysis_kj_per_mol": 558}

COC(=O)c1ccc(C)s1

{"bond": "C-H", "radicals_formed": "[CH2]c1ccc(C(=O)OC)s1 + [H]", "enthalpy_of_homolysis_kj_per_mol": 361}
{"bond": "C-O", "radicals_formed": "[CH3] + Cc1ccc(C([O])=O)s1", "enthalpy_of_homolysis_kj_per_mol": 369}
{"bond": "C-O", "radicals_formed": "C[O] + Cc1ccc([C]=O)s1", "enthalpy_of_homolysis_kj_per_mol": 414}
{"bond": "C-H", "radicals_formed": "[CH2]OC(=O)c1ccc(C)s1 + [H]", "enthalpy_of_homolysis_kj_per_mol": 415}
{"bond": "C-C", "radicals_formed": "COC(=O)c1cc[c]s1 + [CH3]", "enthalpy_of_homolysis_kj_per_mol": 453}
{"bond": "C-C", "radicals_formed": "CO[C]=O + Cc1cc[c]s1", "enthalpy_of_homolysis_kj_per_mol": 472}
{"bond": "C-H", "radicals_formed": "COC(=O)c1c[c]c(C)s1 + [H]", "enthalpy_of_homolysis_kj_per_mol": 484}
{"bond": "C-H", "radicals_formed": "COC(=O)c1[c]cc(C)s1 + [H]", "enthalpy_of_homolysis_kj_per_mol": 488}

CC(C)(C)C1CC(=O)N(Cl)C1

{"bond": "Cl-N", "radicals_formed": "CC(C)(C)C1C[N]C(=O)C1 + [Cl]", "enthalpy_of_homolysis_kj_per_mol": 268}
{"bond": "C-C", "radicals_formed": "C[C](C)C + O=C1C[CH]CN1Cl", "enthalpy_of_homolysis_kj_per_mol": 356}
{"bond": "C-C", "radicals_formed": "[CH3] + C[C](C)C1CC(=O)N(Cl)C1", "enthalpy_of_homolysis_kj_per_mol": 364}
{"bond": "C-H", "radicals_formed": "CC(C)(C)C1[CH]N(Cl)C(=O)C1 + [H]", "enthalpy_of_homolysis_kj_per_mol": 393}
{"bond": "C-H", "radicals_formed": "CC(C)(C)C1[CH]C(=O)N(Cl)C1 + [H]", "enthalpy_of_homolysis_kj_per_mol": 396}
{"bond": "C-H", "radicals_formed": "CC(C)(C)[C]1CC(=O)N(Cl)C1 + [H]", "enthalpy_of_homolysis_kj_per_mol": 404}
{"bond": "C-H", "radicals_formed": "[CH2]C(C)(C)C1CC(=O)N(Cl)C1 + [H]", "enthalpy_of_homolysis_kj_per_mol": 429}

CC(C)c1cocc1N

{"bond": "C-C", "radicals_formed": "[CH3] + C[CH]c1cocc1N", "enthalpy_of_homolysis_kj_per_mol": 322}
{"bond": "N-H", "radicals_formed": "CC(C)c1cocc1[NH] + [H]", "enthalpy_of_homolysis_kj_per_mol": 361}
{"bond": "C-H", "radicals_formed": "C[C](C)c1cocc1N + [H]", "enthalpy_of_homolysis_kj_per_mol": 369}
{"bond": "C-H", "radicals_formed": "[CH2]C(C)c1cocc1N + [H]", "enthalpy_of_homolysis_kj_per_mol": 423}
{"bond": "C-N", "radicals_formed": "CC(C)c1[c]coc1 + [NH2]", "enthalpy_of_homolysis_kj_per_mol": 445}
{"bond": "C-C", "radicals_formed": "C[CH]C + Nc1[c]coc1", "enthalpy_of_homolysis_kj_per_mol": 453}
{"bond": "C-H", "radicals_formed": "CC(C)c1[c]occ1N + [H]", "enthalpy_of_homolysis_kj_per_mol": 498}
{"bond": "C-H", "radicals_formed": "CC(C)c1co[c]c1N + [H]", "enthalpy_of_homolysis_kj_per_mol": 502}

Cc1nsnc1C#N

{"bond": "C-H", "radicals_formed": "[CH2]c1nsnc1C#N + [H]", "enthalpy_of_homolysis_kj_per_mol": 386}
{"bond": "C-C", "radicals_formed": "[CH3] + N#Cc1[c]nsn1", "enthalpy_of_homolysis_kj_per_mol": 457}
{"bond": "C-C", "radicals_formed": "Cc1[c]nsn1 + [C]#N", "enthalpy_of_homolysis_kj_per_mol": 545}

c1nc2c([nH]1)CCNC2

{"bond": "C-H", "radicals_formed": "[CH]1NCCc2[nH]cnc21 + [H]", "enthalpy_of_homolysis_kj_per_mol": 349}
{"bond": "C-H", "radicals_formed": "[CH]1CNCc2nc[nH]c21 + [H]", "enthalpy_of_homolysis_kj_per_mol": 361}
{"bond": "N-H", "radicals_formed": "C1=NC2=C(CCNC2)[N]1 + [H]", "enthalpy_of_homolysis_kj_per_mol": 377}
{"bond": "C-H", "radicals_formed": "[CH]1Cc2[nH]cnc2CN1 + [H]", "enthalpy_of_homolysis_kj_per_mol": 386}
{"bond": "N-H", "radicals_formed": "c1nc2c([nH]1)CC[N]C2 + [H]", "enthalpy_of_homolysis_kj_per_mol": 400}
{"bond": "C-H", "radicals_formed": "[c]1nc2c([nH]1)CCNC2 + [H]", "enthalpy_of_homolysis_kj_per_mol": 487}

CC(C)c1ccc2cccc(C(C)(C)C)c2c1

{"bond": "C-C", "radicals_formed": "C[C](C)c1cccc2ccc(C(C)C)cc12 + [CH3]", "enthalpy_of_homolysis_kj_per_mol": 310}
{"bond": "C-C", "radicals_formed": "[CH3] + C[CH]c1ccc2cccc(C(C)(C)C)c2c1", "enthalpy_of_homolysis_kj_per_mol": 316}
{"bond": "C-H", "radicals_formed": "C[C](C)c1ccc2cccc(C(C)(C)C)c2c1 + [H]", "enthalpy_of_homolysis_kj_per_mol": 360}
{"bond": "C-C", "radicals_formed": "CC(C)c1ccc2ccc[c]c2c1 + C[C](C)C", "enthalpy_of_homolysis_kj_per_mol": 391}
{"bond": "C-H", "radicals_formed": "[CH2]C(C)(C)c1cccc2ccc(C(C)C)cc12 + [H]", "enthalpy_of_homolysis_kj_per_mol": 416}
{"bond": "C-C", "radicals_formed": "C[CH]C + CC(C)(C)c1cccc2cc[c]cc12", "enthalpy_of_homolysis_kj_per_mol": 423}
{"bond": "C-H", "radicals_formed": "[CH2]C(C)c1ccc2cccc(C(C)(C)C)c2c1 + [H]", "enthalpy_of_homolysis_kj_per_mol": 425}
{"bond": "C-H", "radicals_formed": "CC(C)c1[c]c2c(C(C)(C)C)cccc2cc1 + [H]", "enthalpy_of_homolysis_kj_per_mol": 449}
{"bond": "C-H", "radicals_formed": "CC(C)c1ccc2cc[c]c(C(C)(C)C)c2c1 + [H]", "enthalpy_of_homolysis_kj_per_mol": 459}
{"bond": "C-H", "radicals_formed": "CC(C)c1[c]cc2cccc(C(C)(C)C)c2c1 + [H]", "enthalpy_of_homolysis_kj_per_mol": 469}
{"bond": "C-H", "radicals_formed": "CC(C)c1ccc2c[c]cc(C(C)(C)C)c2c1 + [H]", "enthalpy_of_homolysis_kj_per_mol": 471}
{"bond": "C-H", "radicals_formed": "CC(C)c1c[c]c2cccc(C(C)(C)C)c2c1 + [H]", "enthalpy_of_homolysis_kj_per_mol": 471}
{"bond": "C-H", "radicals_formed": "CC(C)c1ccc2[c]ccc(C(C)(C)C)c2c1 + [H]", "enthalpy_of_homolysis_kj_per_mol": 473}